Relaxed molecules, calculated positions (Å). Atoms in the order of the SMILES, hydrogens last

24
C8H12O4
C 3.15 0.21 -0.16
O 1.78 0.61 -0.25
C 1.59 1.74 -0.95
C 0.40 2.31 -1.19
C -0.94 1.88 -0.77
O -1.94 2.48 -1.05
O -0.94 0.75 -0.04
C -2.25 0.30 0.35
C -2.04 -0.95 1.18
C -1.39 -2.04 0.33
C 0.06 -2.34 0.60
O -2.02 -2.59 -0.54
H 3.17 -0.70 0.43
H 3.74 0.98 0.34
H 3.56 0.02 -1.15
H 2.49 2.20 -1.34
H 0.40 3.22 -1.77
H -2.84 0.08 -0.53
H -2.74 1.08 0.92
H -3.01 -1.32 1.51
H -1.43 -0.72 2.05
H 0.42 -3.10 -0.09
H 0.17 -2.69 1.63
H 0.63 -1.42 0.50

Bonds of each atom but hydrogen, with their lengths:
C1: O2 1.43, H13 1.08, H14 1.09, H15 1.09
O2: C1 1.43, C3 1.34
C3: O2 1.34, C4 1.34, H16 1.08
C4: C3 1.34, C5 1.47, H17 1.08
C5: C4 1.47, O6 1.20, O7 1.35
O6: C5 1.20
O7: C5 1.35, C8 1.44
C8: O7 1.44, C9 1.52, H18 1.08, H19 1.08
C9: C8 1.52, C10 1.53, H20 1.09, H21 1.09
C10: C9 1.53, C11 1.51, O12 1.21
C11: C10 1.51, H22 1.09, H23 1.09, H24 1.09
O12: C10 1.21

Double bonds: C3=C4, C5=O6, C10=O12

SMILES: CO/C=C\C(=O)OCCC(C)=O


27
C10H12N2O3
O 1.82 2.58 -2.96
N 2.53 2.80 -2.00
O 3.30 3.74 -1.86
N 2.43 1.92 -0.94
C 2.01 0.55 -1.27
C 0.50 0.39 -1.17
C 0.31 0.14 0.33
C -0.99 -0.50 0.72
C -1.37 -1.74 0.20
C -2.58 -2.32 0.56
C -3.44 -1.66 1.43
C -3.07 -0.43 1.95
C -1.86 0.15 1.59
C 1.55 -0.70 0.64
O 2.57 -0.26 -0.28
H 3.29 1.96 -0.40
H 2.41 0.28 -2.25
H 0.19 -0.48 -1.75
H -0.03 1.26 -1.54
H 0.40 1.10 0.85
H -0.71 -2.27 -0.48
H -2.85 -3.28 0.15
H -4.38 -2.11 1.71
H -3.73 0.09 2.63
H -1.58 1.11 2.00
H 1.92 -0.55 1.65
H 1.36 -1.76 0.48

Bonds of each atom but hydrogen, with their lengths:
O1: N2 1.21
N2: O1 1.21, O3 1.22, N4 1.38
O3: N2 1.22
N4: N2 1.38, C5 1.47, H16 1.02
C5: N4 1.47, C6 1.52, O15 1.40, H17 1.09
C6: C5 1.52, C7 1.53, H18 1.09, H19 1.08
C7: C6 1.53, C8 1.50, C14 1.53, H20 1.10
C8: C7 1.50, C9 1.40, C13 1.39
C9: C8 1.40, C10 1.39, H21 1.09
C10: C9 1.39, C11 1.39, H22 1.08
C11: C10 1.39, C12 1.39, H23 1.08
C12: C11 1.39, C13 1.39, H24 1.08
C13: C8 1.39, C12 1.39, H25 1.08
C14: C7 1.53, O15 1.44, H26 1.09, H27 1.09
O15: C5 1.40, C14 1.44

Double bond: O1=N2
Aromatic bonds: C8:C9, C8:C13, C9:C10, C10:C11, C11:C12, C12:C13

SMILES: O=[N+]([O-])N[C@@H]1C[C@@H](c2ccccc2)CO1


28
C12H15N
C 3.83 -2.96 0.57
C 2.57 -3.65 1.08
C 1.29 -2.96 0.74
C 1.16 -1.83 0.04
C -0.14 -1.25 -0.24
N -0.26 -0.19 -0.93
C -1.61 0.30 -1.15
C -1.77 1.72 -0.68
C -0.79 2.68 -0.95
C -0.96 3.99 -0.55
C -2.11 4.38 0.13
C -3.10 3.44 0.40
C -2.92 2.11 0.00
H 3.92 -1.96 0.98
H 3.81 -2.88 -0.52
H 4.71 -3.52 0.85
H 2.63 -3.76 2.17
H 2.53 -4.67 0.69
H 0.38 -3.44 1.11
H 2.02 -1.31 -0.36
H -1.02 -1.77 0.16
H -2.37 -0.33 -0.66
H -1.80 0.26 -2.23
H 0.11 2.37 -1.46
H -0.19 4.72 -0.76
H -2.24 5.41 0.44
H -3.99 3.72 0.93
H -3.69 1.38 0.22

Bonds of each atom but hydrogen, with their lengths:
C1: C2 1.52, H14 1.08, H15 1.09, H16 1.08
C2: C1 1.52, C3 1.49, H17 1.10, H18 1.09
C3: C2 1.49, C4 1.34, H19 1.09
C4: C3 1.34, C5 1.45, H20 1.08
C5: C4 1.45, N6 1.27, H21 1.10
N6: C5 1.27, C7 1.45
C7: N6 1.45, C8 1.50, H22 1.10, H23 1.10
C8: C7 1.50, C9 1.40, C13 1.39
C9: C8 1.40, C10 1.38, H24 1.08
C10: C9 1.38, C11 1.39, H25 1.08
C11: C10 1.39, C12 1.39, H26 1.08
C12: C11 1.39, C13 1.40, H27 1.07
C13: C8 1.39, C12 1.40, H28 1.08

Double bonds: C3=C4, C5=N6
Aromatic bonds: C8:C9, C8:C13, C9:C10, C10:C11, C11:C12, C12:C13

SMILES: CC/C=C/C=N/Cc1ccccc1